Bonds broken and formed, computed (gas phase, 298.15 K, bond dissociation enthalpies in kcal/mol, from a machine-learned potential, ±0.5 kcal/mol)

CN(C)c1ccc(C(F)(F)F)cc1 + hydrogen chloride (Cl) → chloromethane (CCl) + CNc1ccc(C(F)(F)F)cc1; broken C-N in CN(C)c1ccc(C(F)(F)F)cc1 71.8, Cl-H in hydrogen chloride (Cl) 103.0; formed C-Cl in chloromethane (CCl) 83.6, N-H in CNc1ccc(C(F)(F)F)cc1 90.4; ΔH 174.8 - 174.0 = 0.8 kcal/mol

C#CC1CCC(CC#N)C1=O + ammonia (N) → N#CCC1CCC(N)C1=O + acetylene (C#C); broken C-C in C#CC1CCC(CC#N)C1=O 113.9, N-H in ammonia (N) 107.2; formed C-N in N#CCC1CCC(N)C1=O 77.9, C-H in acetylene (C#C) 133.2; ΔH 221.1 - 211.1 = 10.0 kcal/mol

COC(C)(C)CC1CC1 + methane (C) → dimethyl ether (COC) + CC(C)CC1CC1; broken O-C in COC(C)(C)CC1CC1 85.3, C-H in methane (C) 104.7; formed O-C in dimethyl ether (COC) 83.5, C-H in CC(C)CC1CC1 97.0; ΔH 190.0 - 180.5 = 9.5 kcal/mol

COC(=O)C=C(CF)C1CC1 + chloromethane (CCl) → CC=C(CF)C1CC1 + COC(=O)Cl; broken C-C in COC(=O)C=C(CF)C1CC1 106.4, C-Cl in chloromethane (CCl) 83.6; formed C-C in CC=C(CF)C1CC1 101.1, C-Cl in COC(=O)Cl 86.0; ΔH 190.0 - 187.1 = 2.9 kcal/mol

C=Cc1ccncc1C1CC1 + hydrogen ([H][H]) → ethylene (C=C) + 3-cyclopropylpyridine (c1cncc(C2CC2)c1); broken C-C in C=Cc1ccncc1C1CC1 113.8, H-H in hydrogen ([H][H]) 104.1; formed C-H in ethylene (C=C) 110.5, C-H in 3-cyclopropylpyridine (c1cncc(C2CC2)c1) 111.4; ΔH 217.9 - 221.9 = -4.0 kcal/mol